# Bonds broken and formed (computed, isolated molecules, 298.15 K, bond dissociation enthalpies in kcal/mol, ±0.6 kcal/mol)

CC(=O)OCC(=O)NCC(C)(C)C + [H][H] -> CC(C)C + CNC(=O)COC(C)=O; broken C-C in CC(=O)OCC(=O)NCC(C)(C)C 81.6, H-H in [H][H] 104.1; formed C-H in CC(C)C 96.8, C-H in CNC(=O)COC(C)=O 93.6; ΔH 185.7 - 190.4 = -4.7 kcal/mol